Calculated effects of one substituent (gas phase, 298.15 K, ±0.03 eV):

**Bond dissociation enthalpy**

{"substituent": "ethynyl", "molecule": "C#CC1CN(C(C)(C)C)CCO1", "product": "C#C[C]1CN(C(C)(C)C)CCO1 + [H]", "bond_dissociation_enthalpy_ev": 3.755}
{"substituent": "methylthio", "molecule": "CSC1CN(C(C)(C)C)CCO1", "product": "CS[C]1CN(C(C)(C)C)CCO1 + [H]", "bond_dissociation_enthalpy_ev": 4.018}
{"substituent": "mercapto", "molecule": "CC(C)(C)N1CCOC(S)C1", "product": "CC(C)(C)N1CCO[C](S)C1 + [H]", "bond_dissociation_enthalpy_ev": 4.070}
{"substituent": "dimethylamino", "molecule": "CN(C)C1CN(C(C)(C)C)CCO1", "product": "CN(C)[C]1CN(C(C)(C)C)CCO1 + [H]", "bond_dissociation_enthalpy_ev": 4.093}
{"substituent": "cyclopropyl", "molecule": "CC(C)(C)N1CCOC(C2CC2)C1", "product": "CC(C)(C)N1CCO[C](C2CC2)C1 + [H]", "bond_dissociation_enthalpy_ev": 4.107}
{"substituent": "methoxy", "molecule": "COC1CN(C(C)(C)C)CCO1", "product": "CO[C]1CN(C(C)(C)C)CCO1 + [H]", "bond_dissociation_enthalpy_ev": 4.147}
{"substituent": "methyl", "molecule": "CC1CN(C(C)(C)C)CCO1", "product": "C[C]1CN(C(C)(C)C)CCO1 + [H]", "bond_dissociation_enthalpy_ev": 4.162}
{"substituent": "trifluoromethyl", "molecule": "CC(C)(C)N1CCOC(C(F)(F)F)C1", "product": "CC(C)(C)N1CCO[C](C(F)(F)F)C1 + [H]", "bond_dissociation_enthalpy_ev": 4.181}
{"substituent": "hydroxymethyl", "molecule": "CC(C)(C)N1CCOC(CO)C1", "product": "CC(C)(C)N1CCO[C](CO)C1 + [H]", "bond_dissociation_enthalpy_ev": 4.195}
{"substituent": "chloro", "molecule": "CC(C)(C)N1CCOC(Cl)C1", "product": "CC(C)(C)N1CCO[C](Cl)C1 + [H]", "bond_dissociation_enthalpy_ev": 4.200}
{"substituent": "bromo", "molecule": "CC(C)(C)N1CCOC(Br)C1", "product": "CC(C)(C)N1CCO[C](Br)C1 + [H]", "bond_dissociation_enthalpy_ev": 4.255}
{"substituent": "acetoxy", "molecule": "CC(=O)OC1CN(C(C)(C)C)CCO1", "product": "CC(=O)O[C]1CN(C(C)(C)C)CCO1 + [H]", "bond_dissociation_enthalpy_ev": 4.300}

{"substituent": "tert-butyl", "molecule": "CC(=O)Nc1ccc(C(C)(C)C)cc1", "product": "CC(=O)Nc1[c]cc(C(C)(C)C)cc1 + [H]", "bond_dissociation_enthalpy_ev": 4.882}
{"substituent": "isopropyl", "molecule": "CC(=O)Nc1ccc(C(C)C)cc1", "product": "CC(=O)Nc1[c]cc(C(C)C)cc1 + [H]", "bond_dissociation_enthalpy_ev": 4.883}
{"substituent": "benzyl", "molecule": "CC(=O)Nc1ccc(Cc2ccccc2)cc1", "product": "CC(=O)Nc1[c]cc(Cc2ccccc2)cc1 + [H]", "bond_dissociation_enthalpy_ev": 4.886}
{"substituent": "hydroxymethyl", "molecule": "CC(=O)Nc1ccc(CO)cc1", "product": "CC(=O)Nc1[c]cc(CO)cc1 + [H]", "bond_dissociation_enthalpy_ev": 4.889}
{"substituent": "acetyl", "molecule": "CC(=O)Nc1ccc(C(C)=O)cc1", "product": "CC(=O)Nc1[c]cc(C(C)=O)cc1 + [H]", "bond_dissociation_enthalpy_ev": 4.893}
{"substituent": "hydroxy", "molecule": "CC(=O)Nc1ccc(O)cc1", "product": "CC(=O)Nc1[c]cc(O)cc1 + [H]", "bond_dissociation_enthalpy_ev": 4.897}
{"substituent": "formyl", "molecule": "CC(=O)Nc1ccc(C=O)cc1", "product": "CC(=O)Nc1[c]cc(C=O)cc1 + [H]", "bond_dissociation_enthalpy_ev": 4.898}
{"substituent": "mercapto", "molecule": "CC(=O)Nc1ccc(S)cc1", "product": "CC(=O)Nc1[c]cc(S)cc1 + [H]", "bond_dissociation_enthalpy_ev": 4.899}
{"substituent": "bromo", "molecule": "CC(=O)Nc1ccc(Br)cc1", "product": "CC(=O)Nc1[c]cc(Br)cc1 + [H]", "bond_dissociation_enthalpy_ev": 4.902}
{"substituent": "chloro", "molecule": "CC(=O)Nc1ccc(Cl)cc1", "product": "CC(=O)Nc1[c]cc(Cl)cc1 + [H]", "bond_dissociation_enthalpy_ev": 4.905}
{"substituent": "carboxy", "molecule": "CC(=O)Nc1ccc(C(=O)O)cc1", "product": "CC(=O)Nc1[c]cc(C(=O)O)cc1 + [H]", "bond_dissociation_enthalpy_ev": 4.918}
{"substituent": "nitro", "molecule": "CC(=O)Nc1ccc([N+](=O)[O-])cc1", "product": "CC(=O)Nc1[c]cc([N+](=O)[O-])cc1 + [H]", "bond_dissociation_enthalpy_ev": 4.928}

**Oxidation of the sulfur atom with hydrogen peroxide with OO**

{"substituent": "H", "molecule": "CSCc1ccc(N)cc1", "product": "CS(=O)Cc1ccc(N)cc1 + O", "reaction_enthalpy_ev": -2.307}
{"substituent": "4-methoxyphenyl", "molecule": "COc1ccc(CSCc2ccc(N)cc2)cc1", "product": "COc1ccc(CS(=O)Cc2ccc(N)cc2)cc1 + O", "reaction_enthalpy_ev": -2.286}
{"substituent": "phenyl", "molecule": "Nc1ccc(CSCc2ccccc2)cc1", "product": "Nc1ccc(CS(=O)Cc2ccccc2)cc1 + O", "reaction_enthalpy_ev": -2.271}
{"substituent": "tert-butyl", "molecule": "CC(C)(C)CSCc1ccc(N)cc1", "product": "CC(C)(C)CS(=O)Cc1ccc(N)cc1 + O", "reaction_enthalpy_ev": -2.265}
{"substituent": "bromo", "molecule": "Nc1ccc(CSCBr)cc1", "product": "Nc1ccc(CS(=O)CBr)cc1 + O", "reaction_enthalpy_ev": -2.198}
{"substituent": "formyl", "molecule": "Nc1ccc(CSCC=O)cc1", "product": "Nc1ccc(CS(=O)CC=O)cc1 + O", "reaction_enthalpy_ev": -2.175}